Computed geometry and vibrations of C#C[C@H](C=C)C[C@@H](C=C)CC(C)=O, C12H16O (isolated molecules, Å, at the energy minimum)

29
C12H16O
C -3.5873 1.3438 -1.6588
C -2.6105 1.3365 -0.9518
C -1.4173 1.2915 -0.1067
C -0.4524 2.4114 -0.4026
C -0.5634 3.2911 -1.3945
C -0.7456 -0.0897 -0.2383
C 0.4208 -0.3157 0.7291
C -0.0218 -0.1669 2.1537
C 0.4961 0.7022 3.0205
C 1.0117 -1.7069 0.5096
C 1.7759 -1.8584 -0.7910
C 2.1274 -3.2681 -1.1903
O 2.1046 -0.9029 -1.4580
H -4.4505 1.3565 -2.2765
H -1.7416 1.4034 0.9329
H 0.3955 2.4722 0.2685
H -1.3998 3.2658 -2.0789
H 0.1852 4.0566 -1.5373
H -0.3953 -0.2076 -1.2640
H -1.5061 -0.8547 -0.0566
H 1.2084 0.4103 0.5222
H -0.8236 -0.8257 2.4783
H 0.1421 0.7637 4.0394
H 1.2924 1.3750 2.7286
H 0.2345 -2.4756 0.5590
H 1.7187 -1.9467 1.3103
H 2.5972 -3.7929 -0.3585
H 2.7900 -3.2571 -2.0496
H 1.2146 -3.8111 -1.4387

Vibrational wavenumbers, cm⁻¹: 24, 40, 50, 71, 79, 101, 113, 131, 154, 189, 231, 279, 289, 323, 346, 389, 435, 465, 476, 540, 603, 611, 642, 651, 669, 701, 795, 828, 844, 894, 941, 947, 951, 972, 995, 1003, 1018, 1025, 1067, 1098, 1120, 1134, 1148, 1187, 1218, 1248, 1294, 1300, 1322, 1333, 1349, 1357, 1385, 1395, 1406, 1450, 1457, 1464, 1474, 1486, 1489, 1691, 1692, 1776, 2171, 3019, 3023, 3028, 3043, 3057, 3075, 3099, 3113, 3123, 3142, 3151, 3164, 3170, 3234, 3246, 3462
Zero-point energy: 642.8 kJ/mol
Entropy at 298.15 K (vibrations below 60 cm^-1 counted as 60): 522.7 J/(mol K)
Rotational constants (GHz): 0.961, 0.468, 0.400